Geometry, computed (isolated molecules, Å, at the energy minimum)

41
C12H24O2S2Si
C 1.08 -0.93 -0.84
H -0.23 -1.05 -2.53
H 2.35 0.26 4.79
H -1.29 2.50 -0.39
H 0.18 1.39 -1.99
H -0.93 -0.65 1.38
H -0.73 0.18 5.40
C 1.01 -1.27 0.65
H 1.58 -1.75 -1.35
H 1.71 -0.05 -0.98
H 2.04 -1.26 1.04
H 1.44 -2.81 3.25
H 2.06 1.40 3.48
H 2.93 -0.10 3.17
H -2.29 0.84 -4.93
C -0.90 0.27 4.33
C -1.43 0.61 -4.31
O -2.27 2.50 -2.74
H 1.08 -0.28 -4.93
H -1.86 -0.21 4.10
H 0.79 -2.46 4.85
H 0.65 -2.29 0.77
H 1.81 1.38 -5.29
S 0.19 1.39 1.06
H -1.27 -0.46 -4.31
C 2.11 0.34 3.73
O -3.09 0.19 -2.33
C 0.95 0.80 -4.99
H -0.32 2.45 -4.78
Si 0.49 -0.51 3.36
S -2.02 1.09 -2.69
C -1.07 1.44 -0.24
C -0.21 1.38 -4.72
H -1.08 -1.23 -1.02
C -0.28 -0.67 -1.51
C 0.12 -0.36 1.51
H -0.99 1.33 4.09
C -0.65 0.81 -1.56
H -1.97 0.96 0.14
H -0.31 -2.86 3.53
C 0.61 -2.33 3.78
SMILES: C=CCS(=O)(=O)[C@@H]1CCC[C@@H]([Si](C)(C)C)SC1

31
C9H15NO5S
H -0.01 0.20 -1.38
O 1.56 -1.93 0.91
C 0.75 0.09 -0.60
H -1.18 -1.68 0.79
H -2.54 -2.76 -3.06
H 1.63 0.17 2.04
H -0.71 -3.27 0.15
C 1.28 1.10 1.60
H 1.88 1.58 -1.61
H -2.71 3.24 0.83
O -1.25 2.02 1.66
H -1.47 -3.92 -2.12
C -0.83 -2.21 -0.10
C -2.57 2.58 1.68
C -1.70 -2.00 -1.29
O 2.36 1.79 1.03
C 2.09 0.65 -1.08
H -2.63 3.13 2.61
C 3.02 0.95 0.08
N 0.28 0.77 0.58
O 1.37 -2.27 -1.54
H -2.14 -1.01 -1.40
C -1.91 -2.94 -2.20
H -3.31 1.79 1.65
H 3.35 0.03 0.57
O -1.78 1.12 -0.34
S 0.87 -1.69 -0.33
C -0.98 1.30 0.56
H 3.90 1.50 -0.26
H 0.83 1.74 2.34
H 2.55 -0.04 -1.78
SMILES: C=CCS(=O)(=O)[C@@H]1CCOCN1C(=O)OC

40
C14H18N2O3S3
H 1.03 2.61 -1.26
C -1.70 3.92 -0.75
H 1.31 1.06 0.62
H 1.83 1.17 -3.04
H -1.96 -2.46 0.21
S 1.05 -0.95 -2.48
H -2.16 4.42 -2.74
C 1.62 0.73 -2.07
H -1.05 4.77 -0.59
H 2.56 0.64 -1.54
C 1.34 -1.78 -0.95
H 1.52 -4.56 2.83
C 1.93 -3.19 1.24
C 0.70 -1.39 0.23
S 0.32 -1.65 2.92
C 0.61 1.60 -1.33
C -1.98 -1.97 -0.76
C -2.30 3.72 -1.92
H -0.31 1.66 -1.89
S -0.40 2.38 1.14
C 0.35 1.11 0.09
C -0.32 -0.27 0.26
H -1.31 -2.51 -1.42
O 0.55 3.46 1.17
H -2.98 -1.99 -1.17
N 2.43 -3.53 0.05
H 2.84 -3.44 3.16
O -0.77 1.72 2.36
O -2.15 0.38 -1.13
H -2.93 2.86 -2.09
C -1.53 -0.54 -0.64
H -2.31 3.56 1.28
C -1.90 3.01 0.42
C 1.03 -2.11 1.38
H -0.77 -0.26 1.26
H 0.76 -2.71 3.60
H -2.54 2.17 0.19
C 2.36 -4.04 2.38
N 2.16 -2.82 -1.04
H 3.07 -4.78 2.02
SMILES: C=CCS(=O)(=O)[C@@H]1CCSc2nnc(C)c(S)c2[C@@H]1C(C)=O

25
C7H11N3O2S2
O -0.26 -2.88 -1.52
C 0.57 0.28 1.44
O 1.48 -1.71 -2.88
C -0.94 -0.78 -2.91
N 1.15 0.69 3.69
H -2.08 1.43 -1.81
C 0.71 -0.68 -0.67
C 0.14 -0.75 0.58
C 1.46 1.14 0.82
C -2.20 -0.65 -2.11
N 2.02 2.27 1.38
H 2.86 2.60 0.93
H -0.52 0.18 -3.18
S 0.33 -1.68 -2.02
H 1.58 -0.19 3.96
H -0.50 -0.30 3.02
S 1.80 0.65 -0.80
H -0.57 -1.53 0.84
H 2.13 2.17 2.38
H -3.53 0.58 -1.04
H 0.75 1.12 4.51
H -1.08 -1.38 -3.81
C -2.63 0.51 -1.63
N 0.09 0.48 2.75
H -2.74 -1.56 -1.91
SMILES: C=CCS(=O)(=O)c1cc(NN)c(N)s1

20
C7H8BrNOS2
H -0.81 -2.97 -0.64
C 0.05 -3.08 0.01
H 1.91 3.83 -3.10
H 0.87 -2.83 1.93
S -0.99 -0.39 2.34
C 0.87 3.53 -1.15
O 1.49 1.91 -2.52
H 0.09 -0.29 0.19
S -0.28 1.97 0.89
C -0.00 -2.73 1.29
C 0.52 2.25 -0.63
H 0.96 -3.48 -0.42
C -1.22 -2.15 1.92
Br -2.27 0.02 -0.50
H -1.45 -2.61 2.89
C 1.47 3.23 -2.32
H 0.69 4.50 -0.71
C -0.71 0.25 0.70
H -2.09 -2.24 1.28
N 0.89 1.28 -1.44
SMILES: C=CCS[C@@H](Br)Sc1ccon1

35
C14H17NOS2
C -0.15 -2.61 2.23
H -1.96 0.94 1.64
C -0.72 -3.57 3.06
H -0.79 2.95 -3.74
C -0.49 3.86 -3.22
H 0.58 -0.25 1.48
H 1.33 5.06 -3.01
H -2.56 1.37 -0.62
C 1.38 -4.74 3.18
H -0.41 -5.36 4.19
C -0.03 2.31 -0.96
C -1.03 -1.50 1.75
C 0.97 4.12 -3.40
C -1.75 0.65 -0.50
C 1.20 -2.73 1.86
H 1.46 2.30 -4.34
H 1.01 2.44 -1.27
H 0.15 0.22 -1.40
C 1.96 -3.80 2.34
O -2.24 -1.59 1.76
C 0.04 -4.63 3.54
C 1.81 3.25 -3.95
H -1.77 -3.47 3.31
C -1.18 0.78 0.90
H 1.97 -5.56 3.55
S -0.09 2.24 0.86
H 2.86 3.47 -4.05
H -0.95 1.07 -2.49
H 1.65 -2.02 1.19
C -0.62 0.99 -1.45
H -2.15 -0.35 -0.64
H -1.09 4.68 -3.62
S -0.97 3.77 -1.47
N -0.40 -0.39 1.29
H 2.99 -3.89 2.04
SMILES: C=CCS[C@@H]1CC[C@@H](NC(=O)c2ccccc2)S1